Calculated geometry and vibrations (gas phase, Å, at the energy minimum)

C=CC/C=C/CN, C6H11N:

Frequencies (harmonic, cm-1): 45, 82, 132, 142, 228, 282, 361, 394, 451, 506, 662, 814, 857, 880, 935, 939, 952, 998, 1022, 1038, 1082, 1129, 1160, 1184, 1240, 1286, 1311, 1322, 1325, 1360, 1427, 1456, 1482, 1513, 1656, 1690, 1724, 2993, 3029, 3058, 3076, 3133, 3142, 3148, 3152, 3236, 3503, 3592
Zero-point energy: 100.3 kcal/mol
Entropy at 298.15 K (vibrations below 60 cm^-1 counted as 60): 379.9 J/(mol K)
Rotational constants (GHz): 8.165, 0.930, 0.889

18
C6H11N
C -3.3430 -0.8825 0.2166
C -2.0502 -1.0654 -0.0453
C -0.9465 -0.8745 0.9539
C -0.0112 0.2233 0.5379
C 1.2791 0.0518 0.2503
C 2.1886 1.1553 -0.1848
N 2.7725 0.8304 -1.4875
H -3.6778 -0.5893 1.2031
H -4.0977 -1.0237 -0.5433
H -1.7429 -1.3540 -1.0450
H -1.3865 -0.6426 1.9264
H -0.3790 -1.8014 1.0617
H -0.4428 1.2169 0.4545
H 1.7199 -0.9386 0.3064
H 1.6351 2.1008 -0.1680
H 3.0132 1.2495 0.5243
H 3.4245 1.5487 -1.7722
H 2.0448 0.7953 -2.1890

C=CC/C=C/CNC(C)=O, C8H13NO:

Frequencies (harmonic, cm-1): 13, 30, 45, 74, 77, 122, 169, 224, 283, 334, 379, 409, 454, 492, 516, 616, 647, 662, 830, 849, 896, 937, 949, 988, 1002, 1017, 1022, 1058, 1076, 1090, 1130, 1165, 1236, 1271, 1286, 1307, 1322, 1325, 1356, 1395, 1407, 1456, 1476, 1480, 1482, 1495, 1551, 1690, 1721, 1748, 3032, 3058, 3064, 3079, 3121, 3131, 3141, 3142, 3150, 3151, 3152, 3237, 3650
Zero-point energy: 123.9 kcal/mol
Entropy at 298.15 K (vibrations below 60 cm^-1 counted as 60): 459.9 J/(mol K)
Rotational constants (GHz): 3.395, 0.426, 0.407

23
C8H13NO
C -1.1820 -1.6896 -4.0002
C -1.2249 -0.9889 -2.8686
C -0.3830 0.2224 -2.5899
C 0.5577 -0.0108 -1.4438
C 0.5404 0.6709 -0.2987
C 1.4857 0.4152 0.8348
N 0.7948 0.0202 2.0501
C 0.3963 0.9416 2.9694
C -0.4306 0.4057 4.1123
O 0.6938 2.1202 2.8858
H -0.5247 -1.4024 -4.8107
H -1.8024 -2.5612 -4.1484
H -1.8900 -1.3019 -2.0709
H -1.0235 1.0749 -2.3545
H 0.1827 0.4742 -3.4897
H 1.2877 -0.8049 -1.5760
H -0.1861 1.4627 -0.1460
H 2.0384 1.3200 1.0808
H 2.1968 -0.3646 0.5637
H 0.3914 -0.8980 2.0914
H 0.0275 0.7196 5.0465
H -0.5248 -0.6779 4.1019
H -1.4212 0.8527 4.0605

C=CC/C=C/COC(F)(F)F, C7H9F3O:

Frequencies (harmonic, cm-1): 21, 28, 77, 91, 103, 152, 186, 239, 324, 376, 411, 440, 456, 525, 616, 625, 661, 689, 818, 890, 901, 940, 950, 985, 999, 1022, 1060, 1085, 1127, 1171, 1186, 1239, 1262, 1280, 1301, 1313, 1323, 1332, 1360, 1436, 1457, 1482, 1521, 1691, 1730, 3033, 3058, 3080, 3116, 3142, 3143, 3156, 3164, 3238
Zero-point energy: 95.8 kcal/mol
Entropy at 298.15 K (vibrations below 60 cm^-1 counted as 60): 450.5 J/(mol K)
Rotational constants (GHz): 3.005, 0.339, 0.329

20
C7H9F3O
C -3.9639 -0.0790 -0.7144
C -2.7781 -0.6143 -0.4318
C -1.9937 -0.3172 0.8138
C -0.6803 0.3301 0.4908
C 0.5104 -0.2048 0.7563
C 1.7899 0.4775 0.4280
O 2.5025 -0.3648 -0.5077
C 3.7525 0.0245 -0.7696
F 3.8138 1.2733 -1.2513
F 4.2678 -0.7929 -1.6697
F 4.5402 0.0004 0.3146
H -4.4429 0.6111 -0.0320
H -4.4869 -0.3187 -1.6284
H -2.3171 -1.2998 -1.1343
H -1.8090 -1.2396 1.3684
H -2.5830 0.3413 1.4554
H -0.7266 1.2915 -0.0118
H 0.5833 -1.1721 1.2400
H 2.4106 0.6052 1.3152
H 1.6106 1.4482 -0.0315

C=CC/C=C/Cc1ccc(C(F)(F)F)cc1, C13H13F3:

Frequencies (harmonic, cm-1): 6, 17, 22, 53, 75, 104, 112, 166, 204, 233, 259, 313, 344, 370, 390, 408, 416, 436, 494, 540, 584, 603, 631, 646, 659, 748, 762, 811, 839, 856, 873, 887, 930, 938, 948, 976, 992, 996, 1021, 1038, 1073, 1087, 1094, 1123, 1144, 1175, 1198, 1204, 1207, 1228, 1252, 1292, 1314, 1324, 1329, 1339, 1355, 1360, 1370, 1448, 1457, 1481, 1484, 1558, 1631, 1668, 1690, 1720, 3030, 3037, 3077, 3083, 3132, 3138, 3142, 3152, 3179, 3181, 3204, 3215, 3238
Zero-point energy: 143.1 kcal/mol
Entropy at 298.15 K (vibrations below 60 cm^-1 counted as 60): 526.4 J/(mol K)
Rotational constants (GHz): 1.087, 0.187, 0.168

29
C13H13F3
C -5.1792 -0.0277 0.2052
C -3.9268 -0.4551 0.3549
C -3.1944 -0.4968 1.6648
C -1.9798 0.3849 1.6450
C -0.7271 -0.0594 1.7444
C 0.4904 0.8147 1.6803
C 1.3632 0.4727 0.4963
C 2.6525 -0.0208 0.6671
C 3.4439 -0.3497 -0.4296
C 2.9406 -0.1828 -1.7113
C 3.7838 -0.4934 -2.9100
F 4.2788 0.6209 -3.4707
F 3.0805 -1.1191 -3.8628
F 4.8266 -1.2730 -2.6088
C 1.6515 0.3111 -1.9005
C 0.8711 0.6310 -0.8017
H -5.6576 -0.0137 -0.7631
H -5.7593 0.3134 1.0528
H -3.3677 -0.7873 -0.5134
H -2.8834 -1.5211 1.8817
H -3.8730 -0.1829 2.4609
H -2.1570 1.4493 1.5188
H -0.5498 -1.1253 1.8552
H 1.0779 0.7048 2.5938
H 0.1802 1.8596 1.6182
H 3.0453 -0.1521 1.6666
H 4.4419 -0.7364 -0.2867
H 1.2628 0.4343 -2.9015
H -0.1361 0.9999 -0.9458

C=CC/C=C\OC(C)=O, C7H10O2:

Frequencies (harmonic, cm-1): 27, 37, 72, 74, 128, 148, 247, 271, 408, 426, 501, 596, 603, 649, 665, 775, 899, 922, 936, 961, 976, 993, 1020, 1044, 1071, 1099, 1159, 1247, 1264, 1279, 1312, 1326, 1403, 1418, 1457, 1480, 1486, 1487, 1691, 1726, 1818, 3042, 3067, 3097, 3142, 3142, 3154, 3185, 3186, 3236, 3243
Zero-point energy: 98.1 kcal/mol
Entropy at 298.15 K (vibrations below 60 cm^-1 counted as 60): 425.6 J/(mol K)
Rotational constants (GHz): 4.692, 0.630, 0.581

19
C7H10O2
C 2.1212 -1.8412 2.5981
C 1.2716 -1.4960 1.6325
C 1.2144 -0.1338 1.0036
C -0.0987 0.5367 1.2788
C -0.9994 0.8859 0.3665
O -0.7563 0.6546 -0.9762
C -1.7232 1.0392 -1.8539
C -1.3024 0.7192 -3.2544
O -2.7545 1.5569 -1.5267
H 2.1147 -2.8323 3.0274
H 2.8485 -1.1369 2.9810
H 0.5486 -2.2194 1.2720
H 1.3596 -0.2138 -0.0736
H 2.0278 0.4758 1.4022
H -0.3551 0.7372 2.3104
H -1.9445 1.3571 0.5817
H -0.3635 1.2214 -3.4771
H -2.0742 1.0408 -3.9436
H -1.1346 -0.3515 -3.3487

C=CC/C=C\OP(=O)(OC)OC, C7H13O4P:

Frequencies (harmonic, cm-1): 11, 25, 37, 71, 81, 104, 123, 130, 158, 184, 219, 233, 244, 354, 368, 424, 452, 502, 519, 545, 614, 623, 775, 798, 874, 890, 905, 939, 956, 962, 1022, 1048, 1087, 1104, 1117, 1134, 1192, 1193, 1218, 1220, 1233, 1285, 1326, 1340, 1353, 1422, 1451, 1483, 1486, 1486, 1509, 1510, 1516, 1518, 1691, 1727, 3030, 3056, 3058, 3072, 3141, 3142, 3146, 3156, 3173, 3173, 3187, 3219, 3241
Zero-point energy: 126.6 kcal/mol
Entropy at 298.15 K (vibrations below 60 cm^-1 counted as 60): 514.6 J/(mol K)
Rotational constants (GHz): 1.282, 0.462, 0.426

25
C7H13O4P
C 3.4083 0.2847 -1.2055
C 2.5235 1.1557 -1.6868
C 1.3889 1.7675 -0.9093
C 1.4369 1.4974 0.5599
C 0.6187 0.6822 1.2148
O -0.3693 -0.0153 0.5373
P -1.4998 -0.8028 1.3455
O -1.0898 -1.2319 2.6696
O -1.8945 -1.9064 0.3009
C -0.9537 -2.9610 0.0464
O -2.7558 0.1267 1.3384
C -3.2688 0.6602 0.1114
H 4.1908 -0.1152 -1.8333
H 3.3678 -0.0513 -0.1783
H 2.5967 1.4629 -2.7241
H 0.4446 1.4053 -1.3203
H 1.4006 2.8477 -1.0768
H 2.2038 1.9818 1.1487
H 0.6642 0.4853 2.2758
H -0.6340 -3.4084 0.9845
H -1.4720 -3.6942 -0.5605
H -0.0959 -2.5665 -0.4943
H -4.0765 1.3292 0.3851
H -3.6436 -0.1445 -0.5157
H -2.4909 1.2112 -0.4133